Distorted molecules, calculated positions (Å) and forces (eV/Å, ±0.009). Atoms in the order of the SMILES, hydrogens last

# CC[C@@H]1C=C[C@H](OC)C=C1

Energy above the relaxed shape: 0.347 eV

C1: at (2.055, 0.357, -0.738); force (2.414, -0.116, 1.831)
C2: at (1.334, -0.418, -1.752); force (0.314, -0.138, -3.089)
C3: at (-0.091, -0.733, -1.443); force (-1.741, 0.375, 1.538)
C4: at (-0.932, 0.536, -1.261); force (0.576, -1.404, 0.906)
C5: at (-1.642, 0.783, -0.158); force (-0.165, 1.241, -0.664)
C6: at (-1.745, -0.104, 1.016); force (-0.888, -0.169, 0.796)
O7: at (-1.442, 0.565, 2.264); force (-0.409, -0.131, -0.964)
C8: at (-0.134, 1.064, 2.285); force (-0.030, 1.588, 1.293)
C9: at (-0.913, -1.310, 0.886); force (0.854, -1.148, -1.220)
C10: at (-0.209, -1.631, -0.223); force (-0.113, 0.648, 0.545)
H11: at (1.601, 1.306, -0.496); force (-0.238, 0.194, -0.022)
H12: at (3.135, 0.563, -1.020); force (-1.286, -0.220, 0.091)
H13: at (2.129, -0.237, 0.208); force (-0.147, 0.565, -0.548)
H14: at (1.364, 0.150, -2.729); force (-0.143, -0.437, 0.803)
H15: at (1.833, -1.363, -2.010); force (0.130, 0.185, 0.318)
H16: at (-0.556, -1.293, -2.237); force (0.066, -0.209, -0.755)
H17: at (-0.888, 1.239, -2.052); force (-0.087, 0.606, -0.648)
H18: at (-2.199, 1.725, -0.100); force (0.150, -0.347, 0.054)
H19: at (-2.814, -0.397, 1.133); force (0.613, 0.144, 0.077)
H20: at (0.613, 0.292, 2.268); force (0.371, -0.421, -0.156)
H21: at (-0.082, 1.598, 3.257); force (0.231, -0.388, -0.526)
H22: at (0.083, 1.830, 1.518); force (-0.222, -0.494, -0.005)
H23: at (-0.903, -1.997, 1.714); force (-0.092, -0.088, 0.257)
H24: at (0.371, -2.554, -0.258); force (-0.161, 0.162, 0.087)

# C#CCN(SC)C(=O)O

Energy above the relaxed shape: 0.848 eV

C1: at (2.609, -0.179, 0.926); force (7.476, -0.578, -1.884)
C2: at (1.495, -0.122, 1.207); force (-5.360, 0.317, 1.331)
C3: at (0.122, 0.007, 1.596); force (-1.157, 1.871, 0.443)
N4: at (-0.848, 0.073, 0.518); force (-0.662, -1.057, -0.954)
S5: at (-1.073, 1.549, -0.395); force (1.009, -1.796, 0.235)
C6: at (0.168, 1.262, -1.719); force (-0.382, 2.125, 1.317)
C7: at (-1.350, -1.215, 0.134); force (-0.343, 5.330, -1.594)
O8: at (-1.213, -2.210, 0.708); force (1.043, -3.522, 2.512)
O9: at (-2.087, -1.122, -0.969); force (1.533, 5.078, -0.027)
H10: at (3.668, -0.282, 0.669); force (-1.177, 0.155, 0.266)
H11: at (-0.038, 0.922, 2.186); force (0.398, -0.145, -0.218)
H12: at (-0.198, -0.764, 2.244); force (-0.067, -1.114, 0.558)
H13: at (-0.137, 0.478, -2.322); force (-0.402, -1.570, -1.025)
H14: at (0.169, 2.181, -2.279); force (-0.298, 0.412, -0.476)
H15: at (1.165, 1.207, -1.341); force (0.457, -0.557, 0.496)
H16: at (-2.407, -1.935, -1.097); force (-2.068, -4.947, -0.977)

# CCC[C@H](O)c1ccc(Cl)cc1

Energy above the relaxed shape: 0.604 eV

C1: at (-2.582, 2.168, -0.531); force (0.030, -0.004, -0.036)
C2: at (-1.828, 0.850, -0.422); force (-0.104, 0.126, 0.012)
C3: at (-1.347, 0.589, 0.997); force (-0.477, -1.222, -0.308)
C4: at (-0.694, -0.831, 1.122); force (5.999, 7.409, 2.842)
O5: at (-0.329, -0.854, 2.551); force (-0.680, -0.667, -0.965)
C6: at (0.643, -0.799, 0.329); force (-1.258, -0.924, -0.145)
C7: at (0.701, -1.584, -0.818); force (0.253, 0.033, -0.129)
C8: at (1.846, -1.617, -1.609); force (-0.016, -0.027, -0.039)
C9: at (2.943, -0.857, -1.234); force (0.007, -0.002, -0.005)
Cl10: at (4.376, -0.892, -2.205); force (0.008, 0.000, -0.002)
C11: at (2.914, -0.070, -0.088); force (-0.098, -0.057, -0.072)
C12: at (1.762, -0.046, 0.686); force (-0.286, 0.089, 0.303)
H13: at (-2.918, 2.351, -1.550); force (-0.012, 0.017, -0.016)
H14: at (-1.945, 3.001, -0.233); force (-0.003, -0.004, -0.004)
H15: at (-3.457, 2.171, 0.119); force (-0.021, -0.003, 0.011)
H16: at (-0.975, 0.856, -1.103); force (0.002, 0.003, 0.004)
H17: at (-2.475, 0.028, -0.743); force (-0.009, 0.020, -0.011)
H18: at (-2.195, 0.582, 1.686); force (-0.058, 0.119, -0.020)
H19: at (-0.678, 1.390, 1.319); force (0.209, -0.392, 0.034)
H20: at (-1.279, -1.545, 0.844); force (-3.570, -4.457, -1.551)
H21: at (0.193, -1.650, 2.680); force (0.035, -0.042, 0.125)
H22: at (-0.158, -2.179, -1.103); force (0.020, -0.008, -0.019)
H23: at (1.891, -2.227, -2.499); force (0.016, -0.003, -0.019)
H24: at (3.782, 0.510, 0.186); force (0.005, 0.012, 0.021)
H25: at (1.730, 0.557, 1.584); force (0.007, -0.016, -0.011)

# COC(=O)N1C=CC=CC1

Energy above the relaxed shape: 0.382 eV

C1: at (-1.825, 0.132, -2.898); force (0.014, 0.000, -0.003)
O2: at (-0.784, -0.146, -1.956); force (0.002, -0.010, -0.051)
C3: at (-1.037, 0.324, -0.721); force (0.092, 0.004, 0.193)
O4: at (-2.042, 0.924, -0.415); force (-0.075, 0.034, -0.016)
N5: at (-0.029, 0.053, 0.162); force (-0.642, 0.220, -0.383)
C6: at (1.133, -0.630, -0.204); force (-2.360, 0.871, -1.154)
C7: at (2.022, -0.831, 0.710); force (5.911, -3.274, -1.148)
C8: at (1.971, -0.444, 2.056); force (-0.878, 0.819, 1.427)
C9: at (0.878, 0.218, 2.448); force (-0.105, 0.175, 0.468)
C10: at (-0.254, 0.554, 1.527); force (-0.001, -0.009, -0.068)
H11: at (-1.483, -0.291, -3.835); force (-0.002, -0.001, 0.004)
H12: at (-1.973, 1.205, -2.993); force (-0.002, -0.014, 0.005)
H13: at (-2.755, -0.332, -2.582); force (0.001, 0.006, -0.001)
H14: at (1.173, -0.931, -1.235); force (0.160, -0.055, 0.077)
H15: at (2.989, -1.414, 0.348); force (-2.100, 1.271, 0.809)
H16: at (2.760, -0.658, 2.763); force (0.029, -0.068, -0.197)
H17: at (0.765, 0.547, 3.472); force (-0.045, 0.028, 0.008)
H18: at (-1.192, 0.137, 1.901); force (0.000, 0.000, 0.014)
H19: at (-0.406, 1.635, 1.483); force (0.001, 0.003, 0.015)

# OB(O)C/C(O)=C\C(F)(F)F

Energy above the relaxed shape: 4.003 eV

O1: at (-0.628, -0.859, -2.790); force (-0.211, 0.831, -1.309)
B2: at (0.109, 0.041, -2.034); force (-3.098, -6.911, 0.557)
O3: at (0.414, 1.181, -2.440); force (2.620, 6.796, 0.527)
C4: at (0.593, -0.589, -0.749); force (-14.712, 4.896, 7.152)
C5: at (0.612, 0.535, 0.464); force (-3.478, -4.592, -1.775)
O6: at (1.307, 1.587, 0.242); force (2.384, -1.601, -5.957)
C7: at (-0.265, 0.472, 1.471); force (4.440, 4.437, 1.978)
C8: at (-1.070, -0.576, 1.878); force (-1.514, -2.291, 2.196)
F9: at (-1.898, -0.854, 0.921); force (-1.617, -1.366, -1.312)
F10: at (-0.436, -1.766, 2.228); force (-0.640, 1.284, -0.243)
F11: at (-1.826, -0.194, 2.953); force (0.636, -0.588, -0.362)
H12: at (-0.799, -1.753, -2.485); force (0.303, 0.594, 0.339)
H13: at (0.887, 1.697, -1.661); force (-1.341, -1.322, -2.577)
H14: at (0.202, -1.454, -0.228); force (-0.549, -0.138, -0.755)
H15: at (1.420, -0.708, -0.854); force (17.635, -2.961, -2.292)
H16: at (1.352, 2.147, 0.908); force (0.098, 4.093, 4.949)
H17: at (-0.016, 1.259, 2.276); force (-0.956, -1.160, -1.116)

# Nc1ccc([C@H](O)C(=O)CC2CCC2)cc1

Energy above the relaxed shape: 0.581 eV

N1: at (-0.285, -4.161, 0.019); force (0.739, -2.379, 1.244)
C2: at (0.101, -3.000, -0.501); force (-5.473, 4.128, -3.884)
C3: at (-0.983, -2.222, -1.260); force (2.160, -0.796, 1.161)
C4: at (-0.703, -0.970, -1.794); force (-0.463, -0.941, 0.309)
C5: at (0.554, -0.393, -1.649); force (0.833, 0.007, 0.288)
C6: at (0.850, 0.996, -2.167); force (0.026, 0.014, -0.006)
O7: at (2.087, 1.067, -2.821); force (-0.008, -0.008, -0.011)
C8: at (0.844, 1.965, -0.988); force (0.000, 0.004, -0.007)
O9: at (1.873, 2.539, -0.691); force (-0.020, -0.005, 0.001)
C10: at (-0.437, 2.169, -0.223); force (0.044, 0.027, 0.013)
C11: at (-0.257, 1.920, 1.264); force (-0.004, 0.004, -0.021)
C12: at (-0.082, 0.470, 1.771); force (0.016, -0.018, 0.002)
C13: at (-0.934, 0.855, 3.000); force (-0.005, -0.005, 0.024)
C14: at (-1.493, 2.037, 2.180); force (0.010, 0.022, 0.021)
C15: at (1.537, -1.104, -0.964); force (-0.500, 0.714, -0.520)
C16: at (1.269, -2.355, -0.432); force (2.394, -0.598, 1.094)
H17: at (0.517, -4.753, 0.157); force (-0.156, -0.482, 0.340)
H18: at (-1.041, -4.664, -0.417); force (0.035, 0.291, -0.108)
H19: at (-1.967, -2.657, -1.383); force (0.046, -0.092, 0.051)
H20: at (-1.475, -0.443, -2.341); force (-0.040, -0.010, -0.006)
H21: at (0.044, 1.297, -2.846); force (0.001, -0.007, -0.003)
H22: at (2.610, 1.700, -2.308); force (0.004, 0.013, 0.009)
H23: at (-1.223, 1.526, -0.621); force (-0.015, -0.019, -0.007)
H24: at (-0.736, 3.209, -0.387); force (-0.005, -0.012, 0.002)
H25: at (0.553, 2.546, 1.639); force (0.000, 0.002, 0.005)
H26: at (-0.611, -0.235, 1.127); force (-0.001, -0.004, -0.010)
H27: at (0.930, 0.104, 1.935); force (-0.008, 0.007, -0.003)
H28: at (-1.641, 0.120, 3.378); force (0.004, 0.001, -0.001)
H29: at (-0.310, 1.205, 3.821); force (-0.001, 0.002, -0.009)
H30: at (-2.397, 1.745, 1.644); force (-0.015, -0.001, -0.012)
H31: at (-1.667, 2.986, 2.684); force (-0.001, -0.013, -0.005)
H32: at (2.524, -0.675, -0.859); force (-0.010, -0.039, 0.018)
H33: at (2.044, -2.893, 0.100); force (0.415, 0.196, 0.032)

# CS/C=N/OC(=O)CN(C)C

Energy above the relaxed shape: 4.361 eV

C1: at (-3.477, -2.653, 1.388); force (0.227, -7.928, 0.938)
S2: at (-2.485, -2.766, 2.860); force (-2.215, -2.150, 1.664)
C3: at (-1.322, -1.686, 2.598); force (7.018, 5.331, -2.187)
N4: at (-1.068, -1.062, 1.431); force (-3.994, -3.188, 0.888)
O5: at (0.087, -0.364, 1.250); force (-0.556, -2.105, 7.469)
C6: at (0.180, 0.104, 0.112); force (7.863, 5.711, 0.823)
O7: at (-0.293, -0.098, -0.873); force (-6.139, -2.723, -8.325)
C8: at (1.431, 1.035, 0.114); force (1.660, -1.157, 6.536)
N9: at (1.965, 1.673, -0.943); force (0.526, 1.598, -4.907)
C10: at (2.384, 0.746, -1.971); force (-2.558, -2.546, -1.121)
C11: at (1.125, 2.679, -1.553); force (-3.480, -4.086, -2.344)
H12: at (-3.760, -1.749, 1.338); force (-1.927, 6.648, -1.107)
H13: at (-2.872, -3.054, 0.558); force (-0.764, 0.421, 0.155)
H14: at (-4.449, -3.299, 1.647); force (2.306, 1.138, -0.793)
H15: at (-0.469, -1.418, 3.358); force (-1.918, -1.164, -0.667)
H16: at (2.343, 0.377, 0.530); force (-2.042, 0.992, -0.466)
H17: at (1.322, 1.826, 0.933); force (-0.204, -1.086, -0.670)
H18: at (2.887, 1.095, -2.839); force (0.209, 1.213, -0.474)
H19: at (1.505, 0.032, -2.381); force (1.301, 1.941, 0.634)
H20: at (3.002, -0.019, -1.610); force (1.291, -0.751, 1.209)
H21: at (0.041, 2.124, -2.142); force (2.793, 1.313, 1.723)
H22: at (0.703, 3.347, -0.913); force (-0.799, 1.812, 2.143)
H23: at (1.506, 3.157, -2.393); force (1.404, 0.764, -1.116)

# COC[C@H](O)[C@H](O)C[S@@](C)=O

Energy above the relaxed shape: 1.650 eV

C1: at (-4.342, 0.614, -0.175); force (0.182, 3.974, -0.058)
O2: at (-3.166, 0.335, 0.523); force (1.216, -0.873, -1.723)
C3: at (-2.039, 0.359, -0.455); force (0.037, 1.486, 2.816)
C4: at (-0.803, -0.024, 0.435); force (-1.394, -0.934, -3.449)
O5: at (-0.774, 0.736, 1.543); force (1.274, 1.485, 1.389)
C6: at (0.425, 0.153, -0.455); force (1.551, 1.750, 4.026)
O7: at (0.326, -0.612, -1.554); force (1.333, -0.987, -2.297)
C8: at (1.678, -0.320, 0.513); force (-0.946, 3.241, -1.398)
S9: at (3.134, 0.265, -0.402); force (1.479, 1.579, 8.807)
C10: at (4.347, -0.871, 0.591); force (-1.079, 2.428, 0.064)
O11: at (3.083, -0.257, -1.671); force (-0.583, -2.979, -7.733)
H12: at (-4.600, 0.038, -1.034); force (0.312, -0.944, -0.530)
H13: at (-4.225, 1.734, -0.556); force (-0.545, -1.968, 0.457)
H14: at (-5.162, 0.620, 0.514); force (-0.385, -0.154, 0.417)
H15: at (-2.220, -0.349, -1.241); force (-0.047, -0.049, -0.485)
H16: at (-1.908, 1.466, -0.777); force (-0.282, -1.822, 0.090)
H17: at (-0.877, -1.071, 0.705); force (-0.123, -0.557, -0.147)
H18: at (-1.667, 0.834, 1.838); force (-0.835, 0.117, 0.308)
H19: at (0.509, 1.287, -0.625); force (0.154, -1.346, -0.080)
H20: at (1.230, -0.639, -2.006); force (-1.599, 0.100, 0.836)
H21: at (1.654, 0.226, 1.494); force (-0.095, -0.697, -0.892)
H22: at (1.647, -1.367, 0.557); force (0.043, -1.498, 0.290)
H23: at (3.963, -1.864, 0.450); force (0.228, -0.469, -0.175)
H24: at (4.224, -0.530, 1.647); force (0.346, -0.394, -0.754)
H25: at (5.336, -0.629, 0.186); force (-0.240, -0.489, 0.221)